# Heats of reaction (computed, gas phase, 298.15 K, ±0.6 kcal/mol)

reaction	ΔH (kcal/mol)
C=CN1CCOC(C(N)=O)C1 + C=CC=C (1,3-butadiene) -> NC(=O)C1CN(C2CC=CCC2)CCO1	-34.3
CN=NCC(C)C + ClCl (chlorine) -> CN=NCC(C)(C)Cl + Cl (hydrogen chloride)	-32.5
C#Cc1nc(CO)cs1 + [H][H] (hydrogen) -> C=Cc1nc(CO)cs1	-45.0
CSC1CCCC(C)O1 + ClCl (chlorine) -> CSC1(Cl)CCCC(C)O1 + Cl (hydrogen chloride)	-32.5